**Calculated reaction thermochemistry (isolated molecules, 298.15 K, ±3 kJ/mol)**

| reaction | reaction enthalpy (kJ/mol) | Gibbs energy of reaction (kJ/mol) |
| --- | --- | --- |
| CN(C)C1CCNCC1 + ClCl (chlorine) = CN(C)C1CCNCC1Cl + Cl (hydrogen chloride) | -130 | -126 |
| CN(C)C1CCNCC1 + ClCl (chlorine) = CN(C)C1CCNC(Cl)C1 + Cl (hydrogen chloride) | -154 | -151 |
| CN(C)N1CCC(C#N)CC1 + O (water) = CN(C)N1CCC(C(N)=O)CC1 | -68 | -23 |
| CN(C)N1CCC(C(=O)O)CC1 + CO (methanol) = COC(=O)C1CCN(N(C)C)CC1 + O (water) | -20 | -15 |
| CN(C)N1CCC(C(=O)O)CC1 + CN (methylamine) = CNC(=O)C1CCN(N(C)C)CC1 + O (water) | -25 | -23 |